Vibrations, computed (isolated molecules, harmonic):

**FC(F)(F)[C@@H]1O[C@H]1c1ccncc1, C8H6F3NO**

Harmonic vibrations (cm^-1): 33, 61, 73, 110, 197, 228, 264, 368, 382, 423, 431, 523, 566, 570, 631, 675, 695, 755, 818, 840, 882, 890, 911, 963, 984, 1006, 1008, 1088, 1102, 1114, 1144, 1198, 1211, 1229, 1242, 1258, 1283, 1322, 1351, 1386, 1443, 1510, 1537, 1616, 1652, 3158, 3164, 3178, 3181, 3196, 3208
Zero-point energy: 347 kJ/mol
Entropy at 298.15 K (vibrations below 60 cm^-1 counted as 60): 432.7 J/(mol K)
Rotational constants (GHz): 2.214, 0.377, 0.359

**FC(F)(F)O[C@@H]1O[C@@H]1CCl, C4H4ClF3O2**

Harmonic vibrations (cm^-1): 29, 43, 84, 141, 188, 263, 348, 400, 434, 508, 537, 622, 670, 700, 782, 829, 864, 892, 976, 1081, 1084, 1144, 1181, 1215, 1222, 1266, 1285, 1313, 1318, 1405, 1496, 1520, 3111, 3158, 3184, 3188
Zero-point energy: 230 kJ/mol
Entropy at 298.15 K (vibrations below 60 cm^-1 counted as 60): 409.8 J/(mol K)
Rotational constants (GHz): 2.162, 0.581, 0.518

**FC(F)(F)O[C@@H]1O[C@@H]1[SiH3], C3H5F3O2Si**

Harmonic vibrations (cm^-1): 29, 68, 81, 122, 186, 231, 366, 423, 439, 531, 570, 607, 647, 681, 700, 756, 815, 899, 935, 954, 961, 968, 1056, 1143, 1162, 1215, 1269, 1282, 1313, 1362, 1462, 2262, 2270, 2305, 3117, 3177
Zero-point energy: 218 kJ/mol
Entropy at 298.15 K (vibrations below 60 cm^-1 counted as 60): 407.1 J/(mol K)
Rotational constants (GHz): 2.774, 0.781, 0.713

**FC(F)(F)O[C@@H]1O[C@H]1[SiH3], C3H5F3O2Si**

Harmonic vibrations (cm^-1): 40, 63, 103, 133, 163, 248, 304, 381, 440, 534, 591, 605, 641, 677, 705, 777, 841, 896, 939, 949, 966, 967, 1073, 1149, 1162, 1213, 1258, 1278, 1318, 1337, 1468, 2265, 2274, 2282, 3129, 3168
Zero-point energy: 217 kJ/mol
Entropy at 298.15 K (vibrations below 60 cm^-1 counted as 60): 407.5 J/(mol K)
Rotational constants (GHz): 3.821, 0.613, 0.600

**FC(F)(F)c1ccc([C@@H]2O[C@@H]2C(F)(F)F)cc1, C10H6F6O**

Harmonic vibrations (cm^-1): 9, 29, 34, 46, 105, 126, 189, 201, 238, 255, 313, 371, 397, 408, 417, 475, 478, 526, 534, 584, 600, 602, 639, 649, 704, 740, 772, 803, 839, 860, 892, 919, 963, 979, 998, 1038, 1090, 1097, 1128, 1139, 1178, 1198, 1200, 1204, 1208, 1226, 1276, 1334, 1340, 1343, 1359, 1414, 1446, 1506, 1565, 1631, 1672, 3126, 3155, 3183, 3207, 3208, 3221
Zero-point energy: 391 kJ/mol
Entropy at 298.15 K (vibrations below 60 cm^-1 counted as 60): 503.9 J/(mol K)
Rotational constants (GHz): 1.111, 0.212, 0.206

**FC(F)(F)c1ccc([C@@H]2O[C@@H]2CCl)cc1, C10H8ClF3O**

Harmonic vibrations (cm^-1): 4, 27, 37, 65, 121, 144, 191, 244, 246, 292, 378, 386, 406, 410, 473, 485, 541, 585, 606, 641, 661, 744, 770, 778, 814, 832, 857, 868, 907, 968, 982, 999, 1037, 1053, 1090, 1095, 1126, 1151, 1178, 1200, 1207, 1214, 1234, 1281, 1292, 1335, 1339, 1359, 1399, 1441, 1481, 1499, 1563, 1629, 1671, 3102, 3132, 3147, 3171, 3184, 3197, 3212, 3218
Zero-point energy: 429 kJ/mol
Entropy at 298.15 K (vibrations below 60 cm^-1 counted as 60): 486.1 J/(mol K)
Rotational constants (GHz): 1.045, 0.251, 0.230